**Isomers (calculated, isolated molecules, 298.15 K)**

C11H16O3 (±0.03 eV):

isomer: enthalpy above the lowest of these (eV)
C=C(CO/C=C\CC(=O)O)C1CCC1: 1.137
C#CCCC(=O)OC(=O)CC(C)(C)C: 0.487
COc1ccc(C[C@H](CO)OC)cc1: 0.460
CC(=O)CCOC(=O)/C=C/C1CCC1: 0.442
COC(CCO)(OC)c1ccccc1: 0.273
O=C[C@]1(C(=O)C2CCCC2)CCOC1: 0.233
CC(=O)CCC(=O)/C=C(\O)C1CCC1: 0.058
C=C[C@H](CC(C)=O)C[C@H](C=C)C(=O)O: 0.000

C11H15N5O2S (±0.013 eV):

N[C@H]1CO[C@H]2C[C@H](C(=O)Nc3cnncn3)CS[C@@H]12: 0.095
N[C@H]1CO[C@H]2C[C@@H](C(=O)Nc3cnncn3)CS[C@H]12: 0.092
N[C@H]1CO[C@@H]2C[C@H](C(=O)Nc3cnncn3)CS[C@H]12: 0.004
N[C@H]1CO[C@H]2C[C@@H](C(=O)Nc3cnncn3)CS[C@@H]12: 0.000